## Bond dissociation enthalpy by substituent (calculated, gas phase, 298.15 K, from a machine-learned potential, ±2 kJ/mol)

substituent	molecule	product	bond dissociation enthalpy (kJ/mol)
methylsulfonyl	CS(=O)(=O)c1ccc(S(C)(=O)=O)cc1	CS(=O)(=O)c1[c]cc(S(C)(=O)=O)cc1 + [H]	480.3
formyl	CS(=O)(=O)c1ccc(C=O)cc1	CS(=O)(=O)c1c[c]c(C=O)cc1 + [H]	476.1
isopropyl	CC(C)c1ccc(S(C)(=O)=O)cc1	CC(C)c1[c]cc(S(C)(=O)=O)cc1 + [H]	470.6
H	CS(=O)(=O)c1ccccc1	CS(=O)(=O)c1c[c]ccc1 + [H]	473.7
methoxy	COc1ccc(S(C)(=O)=O)cc1	COc1[c]cc(S(C)(=O)=O)cc1 + [H]	472.9
carbamoyl	CS(=O)(=O)c1ccc(C(N)=O)cc1	CS(=O)(=O)c1c[c]c(C(N)=O)cc1 + [H]	466.0
vinyl	C=Cc1ccc(S(C)(=O)=O)cc1	C=Cc1[c]cc(S(C)(=O)=O)cc1 + [H]	470.9
ethynyl	C#Cc1ccc(S(C)(=O)=O)cc1	C#Cc1[c]cc(S(C)(=O)=O)cc1 + [H]	478.9

substituent	molecule	product	bond dissociation enthalpy (kJ/mol)
carboxy	NC(CCc1ccccc1)CC(=O)O	N[CH]CCc1ccccc1 + [CH2]C(=O)O	337.7
amino	NCC(N)CCc1ccccc1	[CH2]N + N[CH]CCc1ccccc1	321.4
ethyl	CCCC(N)CCc1ccccc1	[CH2]CC + N[CH]CCc1ccccc1	343.2
phenyl	NC(CCc1ccccc1)Cc1ccccc1	N[CH]CCc1ccccc1 + [CH2]c1ccccc1	299.3
methylthio	CSCC(N)CCc1ccccc1	[CH2]SC + N[CH]CCc1ccccc1	316.9
methoxycarbonyl	COC(=O)CC(N)CCc1ccccc1	[CH2]C(=O)OC + N[CH]CCc1ccccc1	335.9
acetoxy	CC(=O)OCC(N)CCc1ccccc1	[CH2]OC(C)=O + N[CH]CCc1ccccc1	349.5
fluoro	NC(CF)CCc1ccccc1	N[CH]CCc1ccccc1 + [CH2]F	358.1

substituent	molecule	product	bond dissociation enthalpy (kJ/mol)
phenoxy	O=C(O)CC=C=COc1ccccc1	O=C(O)C[C]=C=COc1ccccc1 + [H]	366.5
aminomethyl	NCC=C=CCC(=O)O	NCC=C=[C]CC(=O)O + [H]	373.6
ethynyl	C#CC=C=CCC(=O)O	C#CC=C=[C]CC(=O)O + [H]	354.2
fluoro	O=C(O)CC=C=CF	O=C(O)C[C]=C=CF + [H]	372.1
cyclopropyl	O=C(O)CC=C=CC1CC1	O=C(O)C[C]=C=CC1CC1 + [H]	364.6
hydroxymethyl	O=C(O)CC=C=CCO	O=C(O)C[C]=C=CCO + [H]	374.0
H	C=C=CCC(=O)O	C=C=[C]CC(=O)O + [H]	377.2
methyl	CC=C=CCC(=O)O	CC=C=[C]CC(=O)O + [H]	374.4